## Conformers, calculated (isolated molecules, atoms numbered as in the SMILES, hydrogens last, machine-learned potential, ±0.1 kcal/mol)

### O=C(Cc1cnno1)n1cnc2ccccc21

{"conformer": "1", "shape": "O1-C2-C3-C4 1°; C2-C3-C4-C5 -1°; O1-C2-N9-C10 -180°", "relative_energy_kcal_per_mol": 0.00}
{"conformer": "2", "shape": "O1-C2-C3-C4 102°; C2-C3-C4-C5 -69°; O1-C2-N9-C10 179°", "relative_energy_kcal_per_mol": 0.66}
{"conformer": "3", "shape": "O1-C2-C3-C4 105°; C2-C3-C4-C5 -2°; O1-C2-N9-C10 179°", "relative_energy_kcal_per_mol": 0.71}
{"conformer": "4", "shape": "O1-C2-C3-C4 -3°; C2-C3-C4-C5 2°; O1-C2-N9-C10 2°", "relative_energy_kcal_per_mol": 0.91}
{"conformer": "5", "shape": "O1-C2-C3-C4 113°; C2-C3-C4-C5 135°; O1-C2-N9-C10 177°", "relative_energy_kcal_per_mol": 1.38}

### O=C(Cc1cnns1)C1OCCCO1

{"conformer": "1", "shape": "O1-C2-C3-C4 13°; C2-C3-C4-C5 160°; O1-C2-C9-O10 121°; C2 on C9 equatorial", "relative_energy_kcal_per_mol": 0.00}
{"conformer": "2", "shape": "O1-C2-C3-C4 -9°; C2-C3-C4-C5 47°; O1-C2-C9-O10 121°; C2 on C9 equatorial", "relative_energy_kcal_per_mol": 1.14}
{"conformer": "3", "shape": "O1-C2-C3-C4 69°; C2-C3-C4-C5 110°; O1-C2-C9-O10 114°; C2 on C9 equatorial", "relative_energy_kcal_per_mol": 1.31}
{"conformer": "4", "shape": "O1-C2-C3-C4 80°; C2-C3-C4-C5 -75°; O1-C2-C9-O10 110°; C2 on C9 equatorial", "relative_energy_kcal_per_mol": 1.54}
{"conformer": "5", "shape": "O1-C2-C3-C4 -58°; C2-C3-C4-C5 77°; O1-C2-C9-O10 122°; C2 on C9 equatorial", "relative_energy_kcal_per_mol": 1.74}

### O=C(Cc1cnoc1)C1CCCC1

{"conformer": "1", "shape": "O1-C2-C3-C4 -16°; C2-C3-C4-C5 -160°; O1-C2-C9-C10 92°", "relative_energy_kcal_per_mol": 0.00}
{"conformer": "2", "shape": "O1-C2-C3-C4 16°; C2-C3-C4-C5 159°; O1-C2-C9-C10 -101°", "relative_energy_kcal_per_mol": 0.01}
{"conformer": "3", "shape": "O1-C2-C3-C4 23°; C2-C3-C4-C5 -52°; O1-C2-C9-C10 -107°", "relative_energy_kcal_per_mol": 0.32}
{"conformer": "4", "shape": "O1-C2-C3-C4 92°; C2-C3-C4-C5 -61°; O1-C2-C9-C10 -10°", "relative_energy_kcal_per_mol": 0.54}